Computed bond strengths of O=C(Cc1ccccc1)C1NC1CNC1CCCCC1 (gas phase, 298.15 K, from a machine-learned potential, ±0.7 kcal/mol):

bond: radicals formed, bond dissociation enthalpy (kcal/mol)
C-H: O=C(Cc1[c]cccc1)C1NC1CNC1CCCCC1 + hydrogen atom ([H]), 113.0
C-H: O=C(Cc1cc[c]cc1)C1NC1CNC1CCCCC1 + hydrogen atom ([H]), 112.8
C-H: O=C(Cc1c[c]ccc1)C1NC1CNC1CCCCC1 + hydrogen atom ([H]), 112.6
C-H: O=C(Cc1ccccc1)C1N[C]1CNC1CCCCC1 + hydrogen atom ([H]), 105.2
C-H: O=C(Cc1ccccc1)C1NC1CNC1[CH]CCCC1 + hydrogen atom ([H]), 99.5
C-H: O=C(Cc1ccccc1)C1NC1CNC1CC[CH]CC1 + hydrogen atom ([H]), 99.2
C-H: O=C(Cc1ccccc1)C1NC1CNC1C[CH]CCC1 + hydrogen atom ([H]), 98.9
C-C: [CH2]C(=O)C1NC1CNC1CCCCC1 + phenyl radical ([c]1ccccc1), 97.9
N-H: O=C(Cc1ccccc1)C1[N]C1CNC1CCCCC1 + hydrogen atom ([H]), 97.4
C-H: O=C(Cc1ccccc1)[C]1NC1CNC1CCCCC1 + hydrogen atom ([H]), 97.1
N-H: O=C(Cc1ccccc1)C1NC1C[N]C1CCCCC1 + hydrogen atom ([H]), 95.3
C-C: O=[C]Cc1ccccc1 + [CH]1NC1CNC1CCCCC1, 94.3
C-C: O=C(Cc1ccccc1)C1[CH]N1 + [CH2]NC1CCCCC1, 90.0
C-H: O=C(Cc1ccccc1)C1NC1CN[C]1CCCCC1 + hydrogen atom ([H]), 89.5
C-H: O=C(Cc1ccccc1)C1NC1[CH]NC1CCCCC1 + hydrogen atom ([H]), 88.7
C-H: O=C([CH]c1ccccc1)C1NC1CNC1CCCCC1 + hydrogen atom ([H]), 86.9
C-N: [NH]CC1NC1C(=O)Cc1ccccc1 + [CH]1CCCCC1, 83.5
C-N: [CH2]C1NC1C(=O)Cc1ccccc1 + [NH]C1CCCCC1, 81.0
C-C: O=[C]C1NC1CNC1CCCCC1 + benzyl radical ([CH2]c1ccccc1), 75.1